**Computed bond dissociation enthalpy by substituent (gas phase, 298.15 K, ±0.02 eV)**

substituent	molecule	product	bond dissociation enthalpy (eV)
acetamido	CC(=O)NCCCCCC(F)(F)F	CC(=O)NCC[CH]CCC(F)(F)F + [H]	4.254
methoxycarbonyl	COC(=O)CCCCCC(F)(F)F	COC(=O)CC[CH]CCC(F)(F)F + [H]	4.271
acetoxy	CC(=O)OCCCCCC(F)(F)F	CC(=O)OCC[CH]CCC(F)(F)F + [H]	4.275
acetyl	CC(=O)CCCCCC(F)(F)F	CC(=O)CC[CH]CCC(F)(F)F + [H]	4.281
benzyl	FC(F)(F)CCCCCCc1ccccc1	FC(F)(F)CC[CH]CCCc1ccccc1 + [H]	4.283
dimethylamino	CN(C)CCCCCC(F)(F)F	CN(C)CC[CH]CCC(F)(F)F + [H]	4.285
carbamoyl	NC(=O)CCCCCC(F)(F)F	NC(=O)CC[CH]CCC(F)(F)F + [H]	4.288
trifluoromethyl	FC(F)(F)CCCCCC(F)(F)F	FC(F)(F)CC[CH]CCC(F)(F)F + [H]	4.288
ethyl	CCCCCCCC(F)(F)F	CCCC[CH]CCC(F)(F)F + [H]	4.292
aminomethyl	NCCCCCCC(F)(F)F	NCCC[CH]CCC(F)(F)F + [H]	4.297
methylthio	CSCCCCCC(F)(F)F	CSCC[CH]CCC(F)(F)F + [H]	4.299
cyclopropyl	FC(F)(F)CCCCCC1CC1	FC(F)(F)CC[CH]CCC1CC1 + [H]	4.300
isopropyl	CC(C)CCCCCC(F)(F)F	CC(C)CC[CH]CCC(F)(F)F + [H]	4.300
methyl	CCCCCCC(F)(F)F	CCC[CH]CCC(F)(F)F + [H]	4.301
hydroxymethyl	OCCCCCCC(F)(F)F	OCCC[CH]CCC(F)(F)F + [H]	4.301
chloro	FC(F)(F)CCCCCCl	FC(F)(F)CC[CH]CCCl + [H]	4.301
amino	NCCCCCC(F)(F)F	NCC[CH]CCC(F)(F)F + [H]	4.301
H	CCCCCC(F)(F)F	CC[CH]CCC(F)(F)F + [H]	4.302
tert-butyl	CC(C)(C)CCCCCC(F)(F)F	CC(C)(C)CC[CH]CCC(F)(F)F + [H]	4.302
methylsulfonyl	CS(=O)(=O)CCCCCC(F)(F)F	CS(=O)(=O)CC[CH]CCC(F)(F)F + [H]	4.307
phenyl	FC(F)(F)CCCCCc1ccccc1	FC(F)(F)CC[CH]CCc1ccccc1 + [H]	4.308
hydroxy	OCCCCCC(F)(F)F	OCC[CH]CCC(F)(F)F + [H]	4.308
mercapto	FC(F)(F)CCCCCS	FC(F)(F)CC[CH]CCS + [H]	4.308
methoxy	COCCCCCC(F)(F)F	COCC[CH]CCC(F)(F)F + [H]	4.309
formyl	O=CCCCCCC(F)(F)F	O=CCC[CH]CCC(F)(F)F + [H]	4.311
vinyl	C=CCCCCCC(F)(F)F	C=CCC[CH]CCC(F)(F)F + [H]	4.312
bromo	FC(F)(F)CCCCCBr	FC(F)(F)CC[CH]CCBr + [H]	4.314
carboxy	O=C(O)CCCCCC(F)(F)F	O=C(O)CC[CH]CCC(F)(F)F + [H]	4.319
fluoro	FCCCCCC(F)(F)F	FCC[CH]CCC(F)(F)F + [H]	4.322
nitro	O=[N+]([O-])CCCCCC(F)(F)F	O=[N+]([O-])CC[CH]CCC(F)(F)F + [H]	4.326
ethynyl	C#CCCCCCC(F)(F)F	C#CCC[CH]CCC(F)(F)F + [H]	4.327
cyano	N#CCCCCCC(F)(F)F	N#CCC[CH]CCC(F)(F)F + [H]	4.336

substituent	molecule	product	bond dissociation enthalpy (eV)
diazomethyl	C#CCc1cccc(C=[N+]=[N-])c1	C#C[CH]c1cccc(C=[N+]=[N-])c1 + [H]	3.424
difluoromethyl	C#CCc1cccc(C(F)F)c1	C#C[CH]c1cccc(C(F)F)c1 + [H]	3.429
2-hydroxyethyl	C#CCc1cccc(CCO)c1	C#C[CH]c1cccc(CCO)c1 + [H]	3.444
dimethoxyphosphoryloxy	C#CCc1cccc(OP(=O)(OC)OC)c1	C#C[CH]c1cccc(OP(=O)(OC)OC)c1 + [H]	3.454
dimethylphosphoryl	C#CCc1cccc(P(C)(C)=O)c1	C#C[CH]c1cccc(P(C)(C)=O)c1 + [H]	3.457
methylsulfonyloxy	C#CCc1cccc(OS(C)(=O)=O)c1	C#C[CH]c1cccc(OS(C)(=O)=O)c1 + [H]	3.458
peroxycarboxy	C#CCc1cccc(C(=O)OO)c1	C#C[CH]c1cccc(C(=O)OO)c1 + [H]	3.464

substituent	molecule	product	bond dissociation enthalpy (eV)
2-hydroxyethyl	O=C(O)CCc1cccc(CCO)c1	O=C(O)C[CH]c1cccc(CCO)c1 + [H]	3.823
methyl	Cc1cccc(CCC(=O)O)c1	Cc1cccc([CH]CC(=O)O)c1 + [H]	3.830
methoxymethyl	COCc1cccc(CCC(=O)O)c1	COCc1cccc([CH]CC(=O)O)c1 + [H]	3.834
hydroxymethyl	O=C(O)CCc1cccc(CO)c1	O=C(O)C[CH]c1cccc(CO)c1 + [H]	3.836
bromo	O=C(O)CCc1cccc(Br)c1	O=C(O)C[CH]c1cccc(Br)c1 + [H]	3.840
amino	Nc1cccc(CCC(=O)O)c1	Nc1cccc([CH]CC(=O)O)c1 + [H]	3.843
ethynyl	C#Cc1cccc(CCC(=O)O)c1	C#Cc1cccc([CH]CC(=O)O)c1 + [H]	3.844
2-furyl	O=C(O)CCc1cccc(-c2ccco2)c1	O=C(O)C[CH]c1cccc(-c2ccco2)c1 + [H]	3.846
cyanomethyl	N#CCc1cccc(CCC(=O)O)c1	N#CCc1cccc([CH]CC(=O)O)c1 + [H]	3.850
methylthio	CSc1cccc(CCC(=O)O)c1	CSc1cccc([CH]CC(=O)O)c1 + [H]	3.850
hydroxy	O=C(O)CCc1cccc(O)c1	O=C(O)C[CH]c1cccc(O)c1 + [H]	3.850
phenyl	O=C(O)CCc1cccc(-c2ccccc2)c1	O=C(O)C[CH]c1cccc(-c2ccccc2)c1 + [H]	3.853
formyl	O=Cc1cccc(CCC(=O)O)c1	O=Cc1cccc([CH]CC(=O)O)c1 + [H]	3.854
tert-butyl	CC(C)(C)c1cccc(CCC(=O)O)c1	CC(C)(C)c1cccc([CH]CC(=O)O)c1 + [H]	3.857
carboxy	O=C(O)CCc1cccc(C(=O)O)c1	O=C(O)C[CH]c1cccc(C(=O)O)c1 + [H]	3.858
methoxy	COc1cccc(CCC(=O)O)c1	COc1cccc([CH]CC(=O)O)c1 + [H]	3.859
acetyl	CC(=O)c1cccc(CCC(=O)O)c1	CC(=O)c1cccc([CH]CC(=O)O)c1 + [H]	3.859
cyano	N#Cc1cccc(CCC(=O)O)c1	N#Cc1cccc([CH]CC(=O)O)c1 + [H]	3.860
cyclopropyl	O=C(O)CCc1cccc(C2CC2)c1	O=C(O)C[CH]c1cccc(C2CC2)c1 + [H]	3.864
trimethylsilyl	C[Si](C)(C)c1cccc(CCC(=O)O)c1	C[Si](C)(C)c1cccc([CH]CC(=O)O)c1 + [H]	3.864
H	O=C(O)CCc1ccccc1	O=C(O)C[CH]c1ccccc1 + [H]	3.868
dihydroxyboryl	O=C(O)CCc1cccc(B(O)O)c1	O=C(O)C[CH]c1cccc(B(O)O)c1 + [H]	3.892
2-thienyl	O=C(O)CCc1cccc(-c2cccs2)c1	O=C(O)C[CH]c1cccc(-c2cccs2)c1 + [H]	3.912
benzyl	O=C(O)CCc1cccc(Cc2ccccc2)c1	O=C(O)C[CH]c1cccc(Cc2ccccc2)c1 + [H]	3.914
acetoxy	CC(=O)Oc1cccc(CCC(=O)O)c1	CC(=O)Oc1cccc([CH]CC(=O)O)c1 + [H]	3.946